# Calculated conformers (gas phase, atoms numbered as in the SMILES, hydrogens last, ±0.4 kJ/mol)

## CN(CCCO)C(=O)CCC#N

conformer: shape, energy above the lowest (kJ/mol)
1: C1-N2-C3-C4 -67°; N2-C3-C4-C5 -58°; C3-C4-C5-O6 77°; C4-C5-O6-H22 -163°; C1-N2-C7-O8 171°; hydrogen bond O6-H···N12 2.22 Å, 0.0
2: C1-N2-C3-C4 86°; N2-C3-C4-C5 63°; C3-C4-C5-O6 59°; C4-C5-O6-H22 -78°; C1-N2-C7-O8 -178°; hydrogen bond O6-H···O8 1.93 Å, 1.4
3: C1-N2-C3-C4 -91°; N2-C3-C4-C5 178°; C3-C4-C5-O6 -64°; C4-C5-O6-H22 179°; C1-N2-C7-O8 174°, 14.1
4: C1-N2-C3-C4 75°; N2-C3-C4-C5 173°; C3-C4-C5-O6 -63°; C4-C5-O6-H22 -179°; C1-N2-C7-O8 4°, 14.6

## CN(CCCO)C(=O)CP(C)C

1: C1-N2-C3-C4 83°; N2-C3-C4-C5 85°; C3-C4-C5-O6 -66°; C4-C5-O6-H22 75°; C1-N2-C7-O8 -177°; hydrogen bond O6-H···O8 1.87 Å, 0.0
2: C1-N2-C3-C4 68°; N2-C3-C4-C5 60°; C3-C4-C5-O6 -78°; C4-C5-O6-H22 163°; C1-N2-C7-O8 -169°, 7.7
3: C1-N2-C3-C4 100°; N2-C3-C4-C5 -60°; C3-C4-C5-O6 -58°; C4-C5-O6-H22 -171°; C1-N2-C7-O8 179°, 7.8
4: C1-N2-C3-C4 96°; N2-C3-C4-C5 -175°; C3-C4-C5-O6 63°; C4-C5-O6-H22 69°; C1-N2-C7-O8 -177°, 11.5
5: C1-N2-C3-C4 -86°; N2-C3-C4-C5 -173°; C3-C4-C5-O6 59°; C4-C5-O6-H22 47°; C1-N2-C7-O8 169°, 12.2

## CN(CCCO)C(=O)Cc1ccc(Cl)cc1

1: C1-N2-C3-C4 -66°; N2-C3-C4-C5 -54°; C3-C4-C5-O6 82°; C4-C5-O6-H26 -158°; C1-N2-C7-O8 168°, 0.0
2: C1-N2-C3-C4 -76°; N2-C3-C4-C5 -69°; C3-C4-C5-O6 -62°; C4-C5-O6-H26 -70°; C1-N2-C7-O8 2°, 0.8
3: C1-N2-C3-C4 68°; N2-C3-C4-C5 59°; C3-C4-C5-O6 -78°; C4-C5-O6-H26 171°; C1-N2-C7-O8 -170°, 3.1
4: C1-N2-C3-C4 70°; N2-C3-C4-C5 174°; C3-C4-C5-O6 -176°; C4-C5-O6-H26 62°; C1-N2-C7-O8 3°, 3.3
5: C1-N2-C3-C4 85°; N2-C3-C4-C5 172°; C3-C4-C5-O6 -59°; C4-C5-O6-H26 -49°; C1-N2-C7-O8 -168°, 6.3